A relaxed molecule, computed positions (Å). Atoms in the order of the SMILES, hydrogens last

C#CC[C@@H]1C(=O)OC[C@@H]1C=O

atom x y z
C1 -1.089 0.788 -3.023
C2 -0.151 0.609 -2.287
C3 0.941 0.381 -1.344
C4 0.478 0.617 0.090
C5 1.548 0.291 1.116
O6 2.732 0.374 0.997
O7 0.948 -0.108 2.270
C8 -0.475 -0.084 2.121
C9 -0.729 -0.161 0.605
C10 -0.741 -1.618 0.208
O11 0.249 -2.242 -0.086
H12 -1.896 0.949 -3.693
H13 1.313 -0.635 -1.448
H14 1.771 1.055 -1.556
H15 0.255 1.681 0.217
H16 -0.863 0.848 2.532
H17 -0.881 -0.922 2.681
H18 -1.681 0.293 0.341
H19 -1.725 -2.116 0.260

Bonds of each atom but hydrogen, with their lengths:
C1: C2 1.206, H12 1.061
C2: C1 1.206, C3 1.461
C3: C2 1.461, C4 1.525, H13 1.087, H14 1.090
C4: C3 1.525, C5 1.518, C9 1.526, H15 1.095
C5: C4 1.518, O6 1.193, O7 1.360
O6: C5 1.193
O7: C5 1.360, C8 1.431
C8: O7 1.431, C9 1.539, H16 1.090, H17 1.087
C9: C4 1.526, C8 1.539, C10 1.510, H18 1.087
C10: C9 1.510, O11 1.207, H19 1.104
O11: C10 1.207

Angles: C1–C2–C3 177°, C2–C3–C4 111°, C3–C4–C5 113°, C3–C4–C9 119°, C5–C4–C9 103°, C4–C5–O6 128°, C4–C5–O7 109°, O6–C5–O7 123°, C5–O7–C8 110°, O7–C8–C9 105°, C4–C9–C8 100°, C4–C9–C10 114°, C8–C9–C10 108°, C9–C10–O11 124°